Calculated positions (Å), a molecule relaxed and distorted. Atoms in the order of the SMILES, hydrogens last

C=CO[C@H](/C=C\c1ccco1)c1ccco1

0.759 eV higher:
28
positions
C 3.055 -0.573 -0.120
C 2.942 0.171 0.983
O 1.822 0.702 1.531
C 0.595 0.438 0.841
C 0.501 1.312 -0.378
C 0.073 0.971 -1.601
C -0.390 -0.308 -2.086
C -0.735 -0.700 -3.347
C -1.115 -2.073 -3.262
C -0.978 -2.417 -1.958
O -0.539 -1.360 -1.224
C -0.513 0.720 1.790
C -1.454 -0.075 2.356
C -2.275 0.783 3.156
C -1.797 2.143 3.056
O -0.693 2.014 2.174
H 2.227 -0.836 -0.757
H 4.038 -0.922 -0.393
H 3.803 0.426 1.585
H 0.541 -0.618 0.585
H 0.804 2.337 -0.207
H 0.064 1.740 -2.364
H -0.712 -0.077 -4.224
H -1.447 -2.715 -4.058
H -1.145 -3.327 -1.413
H -1.548 -1.138 2.216
H -3.123 0.509 3.757
H -2.033 2.988 3.410

Relaxed:
28
positions
C 3.055 -0.573 -0.120
C 2.942 0.171 0.983
O 1.822 0.702 1.531
C 0.595 0.438 0.841
C 0.501 1.312 -0.378
C 0.073 0.971 -1.601
C -0.390 -0.308 -2.086
C -0.735 -0.700 -3.347
C -1.115 -2.073 -3.262
C -0.978 -2.417 -1.958
O -0.539 -1.360 -1.224
C -0.513 0.720 1.790
C -1.454 -0.075 2.356
C -2.275 0.783 3.156
C -1.765 2.028 3.008
O -0.693 2.014 2.174
H 2.227 -0.836 -0.757
H 4.038 -0.922 -0.393
H 3.803 0.426 1.585
H 0.541 -0.618 0.585
H 0.804 2.337 -0.207
H 0.064 1.740 -2.364
H -0.712 -0.077 -4.224
H -1.447 -2.715 -4.058
H -1.145 -3.327 -1.413
H -1.548 -1.138 2.216
H -3.123 0.509 3.757
H -2.033 2.988 3.410